Computed conformers (isolated molecules, atoms numbered as in the SMILES, hydrogens last, machine-learned potential, ±0.4 kJ/mol):

COC(=O)c1c[nH]c2cc(O)ccc12

| conformer | shape | energy above the lowest (kJ/mol) |
| --- | --- | --- |
| 1 | C1-O2-C3-O4 0°; O2-C3-C5-C6 0°; C9-C10-O11-H21 180° | 0.00 |
| 2 | C1-O2-C3-O4 0°; O2-C3-C5-C6 179°; C9-C10-O11-H21 -180° | 1.59 |
| 3 | C1-O2-C3-O4 0°; O2-C3-C5-C6 -180°; C9-C10-O11-H21 0° | 3.33 |

C#Cc1cccc(OC(C)=O)c1N(C)C

| conformer | shape | energy above the lowest (kJ/mol) |
| --- | --- | --- |
| 1 | C6-C7-O8-C9 116°; C7-O8-C9-C10 167°; C7-C12-N13-C14 119° | 0.00 |
| 2 | C6-C7-O8-C9 109°; C7-O8-C9-C10 -177°; C7-C12-N13-C14 114° | 2.80 |
| 3 | C6-C7-O8-C9 72°; C7-O8-C9-C10 -175°; C7-C12-N13-C14 36° | 5.60 |

C[Si](C)(C)C(=O)C(=O)S

| conformer | shape | energy above the lowest (kJ/mol) |
| --- | --- | --- |
| 1 | C1-Si2-C5-O6 119°; Si2-C5-C7-O8 0°; C5-C7-S9-H19 0° | 0.00 |
| 2 | C1-Si2-C5-O6 119°; Si2-C5-C7-O8 0°; C5-C7-S9-H19 180° | 5.44 |

Cc1ccc([C@@](N)(O)CC(=O)O)cc1

| conformer | shape | energy above the lowest (kJ/mol) |
| --- | --- | --- |
| 1 | C4-C5-C6-N7 -140°; C5-C6-N7-H20 57°; C5-C6-O8-H22 177°; C5-C6-C9-C10 -178°; C6-C9-C10-O11 12°; hydrogen bond O8-H···O11 2.08 Å | 0.00 |
| 2 | C4-C5-C6-N7 -128°; C5-C6-N7-H20 171°; C5-C6-O8-H22 75°; C5-C6-C9-C10 -64°; C6-C9-C10-O11 -32°; hydrogen bond O8-H···O11 1.94 Å | 2.97 |
| 3 | C4-C5-C6-N7 55°; C5-C6-N7-H20 -51°; C5-C6-O8-H22 168°; C5-C6-C9-C10 -180°; C6-C9-C10-O11 49°; hydrogen bond O8-H···O11 1.96 Å | 10.64 |
| 4 | C4-C5-C6-N7 33°; C5-C6-N7-H20 40°; C5-C6-O8-H22 -158°; C5-C6-C9-C10 60°; C6-C9-C10-O11 51°; hydrogen bond N7-H···O11 2.15 Å | 10.79 |
| 5 | C4-C5-C6-N7 -168°; C5-C6-N7-H20 -69°; C5-C6-O8-H22 -64°; C5-C6-C9-C10 62°; C6-C9-C10-O11 30°; hydrogen bond N7-H···O11 2.22 Å | 14.93 |

N#CC[C@@H](CO)CC1CCC1

| conformer | shape | energy above the lowest (kJ/mol) |
| --- | --- | --- |
| 1 | C2-C3-C4-C5 -63°; C3-C4-C5-O6 -57°; C4-C5-O6-H17 176°; C3-C4-C7-C8 170°; C4-C7-C8-C9 -166° | 0.00 |
| 2 | C2-C3-C4-C5 -71°; C3-C4-C5-O6 -59°; C4-C5-O6-H17 -74°; C3-C4-C7-C8 57°; C4-C7-C8-C9 168° | 0.64 |
| 3 | C2-C3-C4-C5 171°; C3-C4-C5-O6 -59°; C4-C5-O6-H17 -72°; C3-C4-C7-C8 165°; C4-C7-C8-C9 -66° | 2.50 |
| 4 | C2-C3-C4-C5 161°; C3-C4-C5-O6 -60°; C4-C5-O6-H17 -179°; C3-C4-C7-C8 65°; C4-C7-C8-C9 167° | 3.41 |
| 5 | C2-C3-C4-C5 172°; C3-C4-C5-O6 63°; C4-C5-O6-H17 179°; C3-C4-C7-C8 172°; C4-C7-C8-C9 -177° | 3.47 |

OB(O)c1ccc(O)cc1

| conformer | shape | energy above the lowest (kJ/mol) |
| --- | --- | --- |
| 1 | H11-O1-B2-O3 -179°; O1-B2-O3-H12 0°; O1-B2-C4-C5 3°; C6-C7-O8-H15 -180° | 0.00 |
| 2 | H11-O1-B2-O3 0°; O1-B2-O3-H12 0°; O1-B2-C4-C5 0°; C6-C7-O8-H15 180° | 8.41 |
| 3 | H11-O1-B2-O3 -179°; O1-B2-O3-H12 -180°; O1-B2-C4-C5 1°; C6-C7-O8-H15 179° | 13.40 |